## Geometry and vibrations of c1ccc2c(c1)OC[C@H]1CCCC[C@H]21, C13H16O (computed, gas phase, Å, at the energy minimum)

Vibrational wavenumbers, cm⁻¹: 61, 90, 183, 191, 230, 268, 318, 342, 362, 404, 428, 453, 475, 520, 535, 552, 624, 649, 727, 764, 778, 808, 841, 862, 871, 891, 900, 956, 965, 974, 989, 997, 1052, 1070, 1075, 1090, 1114, 1126, 1136, 1156, 1167, 1178, 1221, 1242, 1247, 1262, 1267, 1297, 1310, 1316, 1322, 1336, 1351, 1376, 1379, 1390, 1392, 1399, 1422, 1488, 1489, 1492, 1494, 1506, 1514, 1530, 1626, 1658, 2972, 2999, 3007, 3017, 3020, 3025, 3028, 3067, 3078, 3082, 3088, 3105, 3183, 3191, 3202, 3211
Zero-point energy: 692.5 kJ/mol
Entropy at 298.15 K (vibrations below 60 cm^-1 counted as 60): 426.4 J/(mol K)
Rotational constants (GHz): 1.437, 0.519, 0.395

30
c1ccc2c(c1)OC[C@H]1CCCC[C@H]21
C 2.0567 2.7758 -2.0628
C 1.7120 1.6383 -2.7875
C 0.9163 0.6681 -2.1960
C 0.4412 0.7978 -0.8883
C 0.7872 1.9585 -0.1868
C 1.5963 2.9348 -0.7669
O 0.3900 2.2125 1.0941
C -0.6274 1.3631 1.6133
C -0.3617 -0.0867 1.2832
C -1.3306 -1.0349 1.9736
C -1.0095 -2.4802 1.6058
C -1.0028 -2.6783 0.0932
C -0.0676 -1.6961 -0.6082
C -0.4201 -0.2586 -0.2326
H 2.6785 3.5394 -2.5078
H 2.0601 1.5082 -3.8019
H 0.6578 -0.2156 -2.7624
H 1.8435 3.8090 -0.1816
H -1.5972 1.6699 1.2052
H -0.6310 1.5400 2.6871
H 0.6574 -0.3203 1.6144
H -1.2874 -0.8978 3.0560
H -2.3523 -0.7943 1.6608
H -1.7260 -3.1581 2.0711
H -0.0240 -2.7352 2.0059
H -2.0175 -2.5352 -0.2904
H -0.7164 -3.7024 -0.1495
H -0.1323 -1.8412 -1.6864
H 0.9699 -1.8920 -0.3210
H -1.4631 -0.0885 -0.5335